Vibrations (calculated, isolated molecules, harmonic)

CN(CC(N)=O)C(=O)Cc1ccccc1, C11H14N2O2:

Frequencies (harmonic, cm-1): 16, 26, 52, 57, 82, 112, 128, 176, 213, 272, 303, 310, 380, 411, 421, 457, 471, 483, 531, 552, 604, 631, 657, 708, 716, 736, 760, 819, 852, 863, 897, 929, 956, 969, 992, 1008, 1018, 1038, 1051, 1100, 1123, 1151, 1159, 1174, 1192, 1202, 1221, 1243, 1302, 1323, 1342, 1351, 1368, 1406, 1454, 1472, 1484, 1489, 1497, 1508, 1533, 1546, 1625, 1632, 1653, 1687, 1766, 3040, 3068, 3086, 3102, 3120, 3153, 3166, 3179, 3189, 3190, 3198, 3209, 3530, 3700
Zero-point energy: 6.546 eV
Entropy at 298.15 K (vibrations below 60 cm^-1 counted as 60): 507.3 J/(mol K)
Rotational constants (GHz): 0.990, 0.382, 0.358

N#CC[C@H]1C[C@H]1C(F)F, C6H7F2N:

Frequencies (harmonic, cm-1): 41, 59, 138, 196, 238, 300, 363, 374, 461, 512, 601, 663, 792, 845, 884, 914, 954, 1000, 1051, 1071, 1079, 1121, 1142, 1158, 1183, 1243, 1271, 1330, 1383, 1410, 1432, 1453, 1480, 1515, 2296, 3078, 3105, 3135, 3158, 3175, 3188, 3252
Zero-point energy: 3.350 eV
Entropy at 298.15 K (vibrations below 60 cm^-1 counted as 60): 387.7 J/(mol K)
Rotational constants (GHz): 2.462, 1.180, 0.965

O[C@H]1CCCCNC1, C6H13NO:

Frequencies (harmonic, cm-1): 127, 164, 262, 295, 317, 354, 433, 487, 514, 598, 690, 751, 787, 839, 864, 880, 925, 965, 991, 1030, 1052, 1085, 1125, 1154, 1192, 1197, 1243, 1260, 1274, 1302, 1328, 1360, 1368, 1393, 1398, 1405, 1417, 1442, 1478, 1482, 1495, 1504, 1507, 1524, 2975, 3005, 3016, 3035, 3039, 3056, 3056, 3080, 3083, 3085, 3092, 3567, 3698
Zero-point energy: 5.272 eV
Entropy at 298.15 K (vibrations below 60 cm^-1 counted as 60): 352.5 J/(mol K)
Rotational constants (GHz): 2.816, 2.034, 1.474